**Enthalpies of isomers (computed, gas phase, 298.15 K)**

C4H4N6O2S2 (±3 kJ/mol)

isomer: enthalpy above the lowest of these (kJ/mol)
- O=S(=O)(Nc1ncsn1)c1c[nH]nn1: 0.0
- O=S(=O)(c1ncn[nH]1)c1nnc(S)[nH]1: 34.2

C13H23BBrN3O4S2 (±1.4 kJ/mol)

- CN[C@@]1(CBr)C[C@@H](N[C@@]2(S)CCS[C@H](C#N)[C@H]2B(O)O)[C@H](OC)O1: 0.0
- CN[C@@]1(CBr)C[C@@H](N[C@]2(S)CCS[C@@H](C#N)[C@@H]2B(O)O)[C@H](OC)O1: 5.3
- CN[C@@]1(CBr)C[C@@H](N[C@@]2(S)CCS[C@H](C#N)[C@@H]2B(O)O)[C@H](OC)O1: 8.7
- CN[C@@]1(CBr)C[C@H](N[C@@]2(S)CCS[C@@H](C#N)[C@@H]2B(O)O)[C@@H](OC)O1: 37.3

C6H12FNO (±1.7 kJ/mol)

- OC[C@@H]1CCC[C@@H](F)N1: 0.0
- CO[C@@H]1CCC[C@H](F)N1: 29.0
- CC(C)COC(=N)CF: 44.4
- CON1CCC(F)CC1: 186.0
- OCC1CCN(F)CC1: 205.3
- COC1CCN(F)CC1: 237.5

C9H18NOP (±0.9 kJ/mol)

- CP(C)[C@@]12CC[C@@H]1CO[C@H](N)C2: 0.0
- CP(C)[C@@]12CC[C@@H]1CO[C@@H](N)C2: 3.5
- CP(C)[C@@]12CC[C@H]1CO[C@@H](N)C2: 63.2
- CP(C)[C@@]12CC[C@H]1CO[C@H](N)C2: 64.8